Reaction energies, computed (gas phase, 298.15 K, machine-learned potential, ±0.04 eV):

reaction	reaction enthalpy (eV)	ΔG (eV)
CCC1CCC2CCOCC2CN1 + chlorine, ClCl → CCC1CC(Cl)C2CCOCC2CN1 + hydrogen chloride, Cl	-1.304	-1.279
CCC1CCC2CCOCC2CN1 + chlorine, ClCl → CCC1CCC2(Cl)CCOCC2CN1 + hydrogen chloride, Cl	-1.362	-1.305
CCC1CCC2CCOCC2CN1 + methane, C → ethane, CC + CC1CCC2CCOCC2CN1	0.192	0.166
CCC1CCCC(F)(C(C)(C)[Si](C)(C)C(NO)OC)N1 + methane, C → ethane, CC + CCC1CCCC(F)(C(C)[Si](C)(C)C(NO)OC)N1	0.119	0.035
CCC1CCCC(F)(C(C)(C)[Si](C)(C)C(NO)OC)N1 + chlorine, ClCl → CCC1CCCC(F)(C(C)(C)[Si](C)(C)C(Cl)(NO)OC)N1 + hydrogen chloride, Cl	-1.243	-1.179
CCC1CCCC(F)(C(C)(C)[Si](C)(C)C(NO)OC)N1 + chlorine, ClCl → CCC1CCCC(F)(C(C)(C)[Si](C)(CCl)C(NO)OC)N1 + hydrogen chloride, Cl	-0.917	-0.858
CCC1CCCC(F)(C(C)(C)[Si](C)(C)C(NO)OC)N1 + methane, C → ethane, CC + COC(NO)[Si](C)(C)C(C)(C)C1(F)CCCC(C)N1	0.247	0.253
CCC1CCCCCC1 + methane, C → ethane, CC + CC1CCCCCC1	0.092	0.055
CCC1CCCCCC1 + chlorine, ClCl → CCC1CCCCC(Cl)C1 + hydrogen chloride, Cl	-1.409	-1.389
CCC1CCCCCC1 + chlorine, ClCl → CCC1(Cl)CCCCCC1 + hydrogen chloride, Cl	-1.508	-1.459
CCC1CCCCCC1C(=O)c1nn[nH]n1 + hydroxylamine, NO → CCC1CCCCCC1C(=NO)c1nn[nH]n1 + water, O	-0.433	-0.376
CCC1CCCCCC1C(=O)c1nn[nH]n1 + hydrogen cyanide, C#N → CCC1CCCCCC1C(O)(C#N)c1nn[nH]n1	-0.396	0.101
CCC1CCCCCC1C(=O)c1nn[nH]n1 + hydrogen, [H][H] → CCC1CCCCCC1C(O)c1nn[nH]n1	-0.672	-0.288
CCC1CCCCCC1C(=O)c1nn[nH]n1 + chlorine, ClCl → CCC1CCCC(Cl)CC1C(=O)c1nn[nH]n1 + hydrogen chloride, Cl	-1.371	-1.338